Bond strengths, calculated (gas phase, 298.15 K, ±0.02 eV)

CS(=O)(=O)c1ccc(C(=O)O)[nH]1:

bond	radicals formed	bond dissociation enthalpy (eV)
C-S	[CH3] (methyl radical) + O=C(O)c1ccc([S](=O)=O)[nH]1	3.157
C-S	C[S](=O)=O + O=C(O)c1cc[c][nH]1	3.829
N-H	CS(=O)(=O)C1=CC=C(C(=O)O)[N]1 + [H] (hydrogen atom)	4.430
C-H	[CH2]S(=O)(=O)c1ccc(C(=O)O)[nH]1 + [H] (hydrogen atom)	4.501
C-O	CS(=O)(=O)c1ccc([C]=O)[nH]1 + [OH] (hydroxyl radical)	4.791
O-H	CS(=O)(=O)c1ccc(C([O])=O)[nH]1 + [H] (hydrogen atom)	4.860
C-C	CS(=O)(=O)c1cc[c][nH]1 + O=[C]O	4.995
C-H	CS(=O)(=O)c1c[c]c(C(=O)O)[nH]1 + [H] (hydrogen atom)	5.230
C-H	CS(=O)(=O)c1[c]cc(C(=O)O)[nH]1 + [H] (hydrogen atom)	5.242

OCCOc1cccc(Br)c1:

bond	radicals formed	bond dissociation enthalpy (eV)
C-O	[CH2]CO + [O]c1cccc(Br)c1	3.013
C-Br	OCCOc1c[c]ccc1 + [Br] (bromine atom)	3.553
C-C	[CH2]O + [CH2]Oc1cccc(Br)c1	3.746
C-H	O[CH]COc1cccc(Br)c1 + [H] (hydrogen atom)	4.153
C-O	[OH] (hydroxyl radical) + [CH2]COc1cccc(Br)c1	4.157
C-H	OC[CH]Oc1cccc(Br)c1 + [H] (hydrogen atom)	4.229
C-O	[O]CCO + Brc1c[c]ccc1	4.432
O-H	[O]CCOc1cccc(Br)c1 + [H] (hydrogen atom)	4.643
C-H	OCCOc1c[c]cc(Br)c1 + [H] (hydrogen atom)	4.891
C-H	OCCOc1[c]ccc(Br)c1 + [H] (hydrogen atom)	4.920
C-H	OCCOc1[c]c(Br)ccc1 + [H] (hydrogen atom)	4.943
C-H	OCCOc1cc[c]c(Br)c1 + [H] (hydrogen atom)	4.991